Calculated positions (Å), relaxed molecules. Atoms in the order of the SMILES, hydrogens last

# CC(=O)Cc1ccc(S)o1

18
CC(=O)Cc1ccc(S)o1
C -0.643 -0.142 -2.272
C -1.002 -1.346 -1.444
O -1.910 -2.088 -1.736
C -0.147 -1.633 -0.212
C 0.357 -0.426 0.484
C 1.599 0.062 0.738
C 1.415 1.282 1.459
C 0.074 1.453 1.587
S -0.862 2.757 2.253
O -0.590 0.416 0.986
H -1.200 -0.162 -3.203
H 0.429 -0.115 -2.466
H -0.891 0.763 -1.715
H 0.714 -2.216 -0.548
H -0.736 -2.262 0.453
H 2.529 -0.400 0.453
H 2.168 1.946 1.844
H -1.303 2.107 3.338

Bonds of each atom but hydrogen, with their lengths:
C1: C2 1.505, H11 1.085, H12 1.090, H13 1.091
C2: C1 1.505, O3 1.208, C4 1.527
O3: C2 1.208
C4: C2 1.527, C5 1.482, H14 1.093, H15 1.088
C5: C4 1.482, C6 1.358, O10 1.363
C6: C5 1.358, C7 1.429, H16 1.077
C7: C6 1.429, C8 1.358, H17 1.075
C8: C7 1.358, S9 1.738, O10 1.370
S9: C8 1.738, H18 1.339
O10: C5 1.363, C8 1.370

Double bond: C2=O3
Aromatic bonds: C5:C6, C5:O10, C6:C7, C7:C8, C8:O10

Angles: C1–C2–O3 123°, C1–C2–C4 117°, O3–C2–C4 120°, C2–C4–C5 115°, C4–C5–C6 134°, C4–C5–O10 116°, C6–C5–O10 110°, C5–C6–C7 106°, C6–C7–C8 106°, C7–C8–S9 131°, C7–C8–O10 110°, S9–C8–O10 118°, C5–O10–C8 107°

# FC(F)(F)/C=C/C=C\C=C/OC(F)(F)F

21
FC(F)(F)/C=C/C=C\C=C/OC(F)(F)F
F 1.356 3.544 -1.962
C 1.650 3.970 -0.731
F 0.996 5.125 -0.542
F 2.958 4.266 -0.714
C 1.307 2.978 0.323
C 0.774 1.782 0.049
C 0.444 0.821 1.082
C -0.098 -0.396 0.874
C -0.452 -0.953 -0.415
C -0.987 -2.164 -0.578
O -1.237 -2.964 0.521
C -1.772 -4.174 0.255
F -1.940 -4.802 1.398
F -0.981 -4.909 -0.528
F -2.949 -4.077 -0.362
H 1.524 3.296 1.334
H 0.583 1.528 -0.983
H 0.659 1.117 2.102
H -0.295 -1.020 1.735
H -0.287 -0.386 -1.318
H -1.254 -2.582 -1.537

Bonds of each atom but hydrogen, with their lengths:
F1: C2 1.335
C2: F1 1.335, F3 1.341, F4 1.341, C5 1.487
F3: C2 1.341
F4: C2 1.341
C5: C2 1.487, C6 1.338, H16 1.082
C6: C5 1.338, C7 1.449, H17 1.080
C7: C6 1.449, C8 1.348, H18 1.084
C8: C7 1.348, C9 1.448, H19 1.081
C9: C8 1.448, C10 1.334, H20 1.079
C10: C9 1.334, O11 1.382, H21 1.080
O11: C10 1.382, C12 1.349
C12: O11 1.349, F13 1.315, F14 1.334, F15 1.332
F13: C12 1.315
F14: C12 1.334
F15: C12 1.332

Double bonds: C5=C6, C7=C8, C9=C10

Angles: F1–C2–F3 107°, F1–C2–F4 107°, F1–C2–C5 113°, F3–C2–F4 106°, F3–C2–C5 111°, F4–C2–C5 111°, C2–C5–C6 123°, C5–C6–C7 123°, C6–C7–C8 125°, C7–C8–C9 126°, C8–C9–C10 124°, C9–C10–O11 120°, C10–O11–C12 116°, O11–C12–F13 108°, O11–C12–F14 112°, O11–C12–F15 112°, F13–C12–F14 109°, F13–C12–F15 109°, F14–C12–F15 107°

# C=C/C=C(/CC(=O)O)C(=O)CF

21
C=C/C=C(/CC(=O)O)C(=O)CF
C -0.091 1.615 -3.155
C -0.168 0.677 -2.203
C -0.311 1.014 -0.798
C -0.428 0.158 0.229
C -0.685 0.630 1.628
C 0.336 0.083 2.589
O 1.133 -0.783 2.337
O 0.247 0.668 3.796
C -0.435 -1.329 0.090
O -1.328 -1.987 0.579
C 0.694 -2.072 -0.597
F 1.707 -1.249 -1.032
H 0.009 1.353 -4.196
H -0.125 2.666 -2.903
H -0.133 -0.367 -2.485
H -0.376 2.076 -0.578
H -1.662 0.277 1.972
H -0.693 1.717 1.689
H 0.913 0.246 4.355
H 1.100 -2.771 0.131
H 0.295 -2.623 -1.450

Bonds of each atom but hydrogen, with their lengths:
C1: C2 1.339, H13 1.078, H14 1.081
C2: C1 1.339, C3 1.452, H15 1.082
C3: C2 1.452, C4 1.342, H16 1.086
C4: C3 1.342, C5 1.499, C9 1.493
C5: C4 1.499, C6 1.505, H17 1.094, H18 1.089
C6: C5 1.505, O7 1.204, O8 1.344
O7: C6 1.204
O8: C6 1.344, H19 0.966
C9: C4 1.493, O10 1.212, C11 1.516
O10: C9 1.212
C11: C9 1.516, F12 1.376, H20 1.088, H21 1.091
F12: C11 1.376

Double bonds: C1=C2, C3=C4, C6=O7, C9=O10

Angles: C1–C2–C3 122°, C2–C3–C4 127°, C3–C4–C5 122°, C3–C4–C9 124°, C5–C4–C9 114°, C4–C5–C6 111°, C5–C6–O7 125°, C5–C6–O8 112°, O7–C6–O8 123°, C4–C9–O10 120°, C4–C9–C11 122°, O10–C9–C11 118°, C9–C11–F12 113°

# CC#C/C=N/OC(=O)CCC(C)=O

24
CC#C/C=N/OC(=O)CCC(C)=O
C 0.253 -5.292 2.793
C -0.210 -3.938 2.520
C -0.578 -2.812 2.282
C -1.074 -1.502 2.049
N -0.441 -0.721 1.254
O -1.127 0.506 1.199
C -0.574 1.403 0.324
O -1.095 2.480 0.250
C 0.634 0.976 -0.464
C 1.034 2.082 -1.419
C 0.001 2.285 -2.513
C -0.048 3.648 -3.142
O -0.731 1.385 -2.858
H 0.770 -5.330 3.750
H -0.586 -5.983 2.829
H 0.940 -5.622 2.017
H -1.984 -1.174 2.542
H 1.436 0.728 0.230
H 0.394 0.063 -1.003
H 1.196 3.022 -0.894
H 1.973 1.823 -1.915
H 0.957 3.998 -3.382
H -0.668 3.629 -4.033
H -0.471 4.343 -2.415

Bonds of each atom but hydrogen, with their lengths:
C1: C2 1.457, H14 1.088, H15 1.088, H16 1.088
C2: C1 1.457, C3 1.208
C3: C2 1.208, C4 1.420
C4: C3 1.420, N5 1.282, H17 1.086
N5: C4 1.282, O6 1.407
O6: N5 1.407, C7 1.370
C7: O6 1.370, O8 1.199, C9 1.504
O8: C7 1.199
C9: C7 1.504, C10 1.515, H18 1.089, H19 1.087
C10: C9 1.515, C11 1.518, H20 1.089, H21 1.093
C11: C10 1.518, C12 1.502, O13 1.210
C12: C11 1.502, H22 1.091, H23 1.086, H24 1.091
O13: C11 1.210

Double bonds: C4=N5, C7=O8, C11=O13
Triple bond: C2#C3

Angles: C1–C2–C3 179°, C2–C3–C4 177°, C3–C4–N5 119°, C4–N5–O6 108°, N5–O6–C7 114°, O6–C7–O8 117°, O6–C7–C9 118°, O8–C7–C9 125°, C7–C9–C10 110°, C9–C10–C11 112°, C10–C11–C12 116°, C10–C11–O13 121°, C12–C11–O13 122°